**Isomers (computed, isolated molecules, 298.15 K)**

**C5H6N8OS (±0.7 kcal/mol)**

{"isomer": "CN(C(=O)Nc1ncn[nH]1)c1nnsn1", "delta_h_relative_to_the_lowest_isomer_listed_kcal_per_mol": 0.0}
{"isomer": "CNc1nsc(C(=O)Nc2nnn[nH]2)n1", "delta_h_relative_to_the_lowest_isomer_listed_kcal_per_mol": 7.6}

**C10H14O3 (±0.2 kcal/mol)**

{"isomer": "C=C/C=C(/C(=O)CC(=O)O)C(C)C", "delta_h_relative_to_the_lowest_isomer_listed_kcal_per_mol": 0.0}
{"isomer": "C=C/C=C(\\C(=O)CC(=O)O)C(C)C", "delta_h_relative_to_the_lowest_isomer_listed_kcal_per_mol": 1.2}

**C10H15NO (±0.2 kcal/mol)**

{"isomer": "C=C[C@H](N/C=C\\C=O)C1CCC1", "delta_h_relative_to_the_lowest_isomer_listed_kcal_per_mol": 0.0}
{"isomer": "C=C[C@H](N/C=C/C=O)C1CCC1", "delta_h_relative_to_the_lowest_isomer_listed_kcal_per_mol": 3.8}

**C19H30N4O (±0.3 kcal/mol)**

{"isomer": "C(=C/[C@H]1CCCN[C@@H]2CCCN[C@H]12)/c1noc(CC2CCCC2)n1", "delta_h_relative_to_the_lowest_isomer_listed_kcal_per_mol": 0.0}
{"isomer": "C(=C/[C@H]1CCCN[C@H]2CCCN[C@H]12)/c1noc(CC2CCCC2)n1", "delta_h_relative_to_the_lowest_isomer_listed_kcal_per_mol": 2.6}
{"isomer": "C(=C\\[C@H]1CCCN[C@H]2CCCN[C@H]12)/c1noc(CC2CCCC2)n1", "delta_h_relative_to_the_lowest_isomer_listed_kcal_per_mol": 5.0}
{"isomer": "C(=C/[C@H]1CCCN[C@@H]2CCCN[C@@H]12)/c1noc(CC2CCCC2)n1", "delta_h_relative_to_the_lowest_isomer_listed_kcal_per_mol": 5.8}

**C10H18ClN3O (±0.2 kcal/mol)**

{"isomer": "C=CN1CN(CN)C[C@](C)(Cl)[C@H]1C(C)=O", "delta_h_relative_to_the_lowest_isomer_listed_kcal_per_mol": 0.0}
{"isomer": "C=CN1CN(CN)C[C@](C)(Cl)[C@@H]1C(C)=O", "delta_h_relative_to_the_lowest_isomer_listed_kcal_per_mol": 0.2}

**C13H16FN3O4S2 (±0.3 kcal/mol)**

{"isomer": "C[C@]1(F)C[C@H]([C@H](O)c2c[nH]cn2)[C@H](O)[C@H]1S(=O)(=O)c1cscn1", "delta_h_relative_to_the_lowest_isomer_listed_kcal_per_mol": 0.0}
{"isomer": "C[C@]1(F)C[C@H]([C@H](O)c2c[nH]cn2)[C@H](O)[C@@H]1S(=O)(=O)c1cscn1", "delta_h_relative_to_the_lowest_isomer_listed_kcal_per_mol": 0.9}
{"isomer": "C[C@]1(F)C[C@H]([C@@H](O)c2c[nH]cn2)[C@@H](O)[C@H]1S(=O)(=O)c1cscn1", "delta_h_relative_to_the_lowest_isomer_listed_kcal_per_mol": 2.3}
{"isomer": "C[C@]1(F)C[C@@H]([C@H](O)c2c[nH]cn2)[C@H](O)[C@@H]1S(=O)(=O)c1cscn1", "delta_h_relative_to_the_lowest_isomer_listed_kcal_per_mol": 2.5}